## Calculated geometry (isolated molecules, Å, at the energy minimum)

### O=C(Nc1nnon1)N[C@H]1CCNC1, C6H10N6O2

Rotational constants (GHz): 2.207, 0.322, 0.302

24
O=C(Nc1nnon1)N[C@H]1CCNC1
O -3.63 0.51 2.94
N 2.44 0.34 -1.59
H 1.55 -0.26 1.46
H -0.65 0.07 1.47
H -2.91 0.73 -1.09
C -3.03 0.57 0.92
O -0.61 0.40 -1.67
C 2.00 0.91 -0.32
N -2.37 0.55 -0.26
H 1.65 0.39 -2.22
C 2.66 -1.07 -1.28
N -0.23 0.10 0.56
H 0.65 -1.76 -0.93
N -2.54 0.39 2.12
C 1.52 -1.48 -0.34
H 3.62 -1.16 -0.76
C 1.20 -0.18 0.44
H 1.77 -2.30 0.32
H 2.71 -1.66 -2.18
N -4.73 0.77 2.16
H 2.89 1.16 0.27
H 1.43 1.82 -0.47
C -1.00 0.34 -0.51
N -4.39 0.81 0.96

### CS[C@H](O)Cc1ccc([N+](=O)[O-])cc1, C9H11NO3S

Rotational constants (GHz): 1.376, 0.285, 0.268

25
CS[C@H](O)Cc1ccc([N+](=O)[O-])cc1
H -1.79 0.80 1.17
H 0.77 3.99 -2.32
O -1.14 -4.77 0.62
H 1.06 2.44 -3.16
H 0.30 2.01 1.58
C 0.25 -2.46 0.79
H 0.80 -3.39 0.69
C 0.32 3.05 -2.65
C 0.89 1.28 1.03
N -1.82 -3.77 0.78
O -3.04 -3.77 0.87
H 1.85 1.17 1.54
C -1.22 -0.11 1.07
C 0.90 -1.23 0.87
C 0.18 -0.05 1.00
C -1.88 -1.33 1.00
H -2.96 -1.39 1.05
H 1.72 2.77 -0.27
C 1.19 1.83 -0.37
H 1.56 0.19 -1.33
H -0.50 3.27 -3.32
S -0.36 2.15 -1.25
O 2.05 0.99 -1.10
C -1.13 -2.48 0.86
H 1.98 -1.20 0.83

### CC(=O)[C@](O)(C#N)Cc1ccc(C)cc1, C12H13NO2

Rotational constants (GHz): 1.317, 0.352, 0.337

28
CC(=O)[C@](O)(C#N)Cc1ccc(C)cc1
H 2.30 -1.43 1.09
O -1.33 -2.50 -0.57
C -0.79 2.67 -0.13
C -1.15 0.52 -1.18
C 0.50 2.27 0.19
C 1.62 -1.98 1.74
N 1.33 -4.60 -0.79
H -1.80 -0.16 -1.72
C 0.04 -2.36 -0.32
C 0.64 -1.26 -1.22
H 1.73 -1.30 -1.16
H -1.24 4.71 -0.62
C 0.24 -2.01 1.18
C -1.29 4.04 0.24
C -1.61 1.78 -0.82
C 0.15 0.12 -0.86
H 1.99 -3.00 1.81
H 1.16 2.95 0.72
O -0.76 -1.80 1.84
H -2.32 4.01 0.57
H -1.77 -2.29 0.27
H 0.36 -1.52 -2.24
C 0.97 1.01 -0.18
H 1.60 -1.53 2.73
C 0.74 -3.63 -0.59
H -0.69 4.48 1.04
H 1.99 0.73 0.06
H -2.62 2.07 -1.07

### CO[C@]1(N)[C@H]([C@H](F)NCCO)[C@H](O)[C@H]1NN, C8H19FN4O3

Rotational constants (GHz): 0.770, 0.376, 0.325

35
CO[C@]1(N)[C@H]([C@H](F)NCCO)[C@H](O)[C@H]1NN
H 2.39 1.76 -1.39
C 0.37 0.57 0.60
H -0.60 1.02 2.32
O -1.28 -2.88 -0.39
C 1.94 0.95 -0.83
H 1.28 3.13 0.44
H 2.50 0.64 1.30
N 1.51 2.78 2.41
H -2.96 -3.40 -1.39
C -0.25 -0.16 -1.83
O 0.49 -0.86 0.75
N -0.70 1.17 1.33
C -2.50 -2.50 -0.98
N 1.89 2.59 1.04
H 0.53 3.02 2.47
H -0.27 -1.20 2.66
H -1.72 -1.91 -2.89
C 0.66 -1.29 2.10
H -3.27 -1.19 -2.49
H -0.86 -2.10 -0.02
H 0.22 -1.14 -1.76
H -1.58 0.78 1.02
H 1.44 -0.71 2.60
C 0.39 0.84 -0.91
F -0.04 0.27 -3.15
N -1.64 -0.29 -1.54
H 0.95 -2.33 2.06
O 2.64 -0.22 -1.16
H -0.04 1.82 -1.10
H 2.05 3.56 2.76
H 2.27 -0.93 -0.62
H -3.19 -2.08 -0.23
C 1.80 1.20 0.69
H -2.12 0.57 -1.77
C -2.30 -1.47 -2.08

### CO[C@]1(N)[C@H]([C@@H](F)NCCO)[C@H](O)[C@H]1NN, C8H19FN4O3

Rotational constants (GHz): 0.891, 0.316, 0.269

35
CO[C@]1(N)[C@H]([C@@H](F)NCCO)[C@H](O)[C@H]1NN
H -2.02 0.89 1.92
H -0.14 2.11 -4.13
H 2.12 2.39 -3.98
H 0.31 -2.68 -1.14
H -1.48 2.91 -2.21
C -1.13 0.91 -0.51
H -2.19 -1.83 1.26
O 1.33 -0.47 -0.19
H 0.01 3.28 -1.33
H -2.16 1.27 -0.61
H -0.25 -3.01 2.26
H 0.19 -0.14 2.12
C -1.14 -0.56 -0.17
O 1.65 2.43 -3.14
H 2.86 -1.83 0.22
C 0.29 2.77 -3.38
H 3.28 -0.11 0.14
F -0.65 1.64 0.65
C -1.66 -0.88 1.26
C -0.20 -1.08 1.73
H 0.21 3.80 -3.73
H 0.30 -1.42 4.45
H 0.55 0.88 -1.58
H -1.65 -1.08 -0.98
N -0.40 1.22 -1.66
H 0.97 -3.09 0.30
H 2.42 -0.75 1.56
N 0.21 -2.60 -0.14
N 0.16 -2.16 2.61
C 2.53 -0.82 0.47
H -1.23 -1.46 3.91
O -2.48 0.04 1.93
C 0.20 -1.21 0.24
C -0.44 2.61 -2.08
N -0.36 -1.99 3.94

### CO[C@]1(N)[C@H]([C@@H](F)NCCO)[C@@H](O)[C@H]1NN, C8H19FN4O3

Rotational constants (GHz): 0.875, 0.332, 0.309

35
CO[C@]1(N)[C@H]([C@@H](F)NCCO)[C@@H](O)[C@H]1NN
O -1.00 -0.99 -0.42
H -1.69 3.63 0.24
N 0.44 -2.51 0.59
O 2.93 -0.73 1.28
H 3.32 -1.29 0.59
H 2.55 -1.32 -3.19
H 3.94 -1.71 -2.41
C 0.27 -1.14 0.15
H -2.09 1.80 -0.95
C -2.59 3.04 0.42
N 3.09 -1.18 -2.34
O -2.90 2.25 -0.71
H -2.03 2.80 2.49
H -0.29 -2.72 1.27
H -3.40 1.81 1.99
N -1.56 1.02 1.52
H 1.85 -2.51 -1.39
H 1.33 -2.61 1.06
F -0.06 1.80 -0.13
C -2.42 2.18 1.68
H 1.16 0.07 -1.42
H -2.18 -1.49 -1.98
H -3.42 3.72 0.57
C 0.59 -0.04 1.22
C 1.48 -0.65 -0.67
H -1.04 -2.77 -1.49
N 2.37 -1.66 -1.20
C -0.22 1.23 1.19
H 2.38 1.09 0.45
H 0.21 1.98 1.85
C 2.00 0.08 0.60
H 0.61 -0.42 2.24
H -1.97 0.31 0.92
H -0.46 -1.35 -2.39
C -1.17 -1.70 -1.63